## Bonds broken and formed (calculated, isolated molecules, 298.15 K, bond dissociation enthalpies in kJ/mol, ±2 kJ/mol)

Cc1ccc(C(N)CS(C)(=O)=O)cc1 + [H][H] -> Cc1ccc(CCS(C)(=O)=O)cc1 + N; broken C-N in Cc1ccc(C(N)CS(C)(=O)=O)cc1 310, H-H in [H][H] 435; formed C-H in Cc1ccc(CCS(C)(=O)=O)cc1 366, N-H in N 449; ΔH 745 - 815 = -70 kJ/mol

C=CCNC(=O)NCC(C)(C)C + S -> CC(C)(C)CNC(=O)NCS + C=C; broken C-C in C=CCNC(=O)NCC(C)(C)C 393, S-H in S 380; formed C-S in CC(C)(C)CNC(=O)NCS 293, C-H in C=C 462; ΔH 773 - 755 = 18 kJ/mol